# Calculated enthalpies of homolysis (isolated molecules, 298.15 K, some bonds left out, ±0.02 eV)

## COC(=O)C1CCC(C2CC2)CC1

bond	radicals formed	enthalpy of homolysis (eV)
C-H	COC(=O)C1CCC(C2[CH]C2)CC1 + hydrogen atom ([H])	4.717
C-H	COC(=O)C1CCC([C]2CC2)CC1 + hydrogen atom ([H])	4.618
C-O	methoxy radical (C[O]) + O=[C]C1CCC(C2CC2)CC1	4.336
C-H	COC(=O)C1[CH]CC(C2CC2)CC1 + hydrogen atom ([H])	4.318
C-H	COC(=O)C1C[CH]C(C2CC2)CC1 + hydrogen atom ([H])	4.307
C-H	[CH2]OC(=O)C1CCC(C2CC2)CC1 + hydrogen atom ([H])	4.300
C-C	COC(=O)C1CC[CH]CC1 + [CH]1CC1	4.275
C-H	COC(=O)C1CC[C](C2CC2)CC1 + hydrogen atom ([H])	4.205
C-C	CO[C]=O + [CH]1CCC(C2CC2)CC1	4.031
C-H	COC(=O)[C]1CCC(C2CC2)CC1 + hydrogen atom ([H])	3.952
C-O	methyl radical ([CH3]) + [O]C(=O)C1CCC(C2CC2)CC1	3.772

## COC(=O)C1CCC(Cl)CC1

bond	radicals formed	enthalpy of homolysis (eV)
C-O	methoxy radical (C[O]) + O=[C]C1CCC(Cl)CC1	4.346
C-H	COC(=O)C1[CH]CC(Cl)CC1 + hydrogen atom ([H])	4.322
C-H	[CH2]OC(=O)C1CCC(Cl)CC1 + hydrogen atom ([H])	4.313
C-H	COC(=O)C1C[CH]C(Cl)CC1 + hydrogen atom ([H])	4.268
C-H	COC(=O)C1CC[C](Cl)CC1 + hydrogen atom ([H])	4.195
C-C	CO[C]=O + ClC1CC[CH]CC1	4.021
C-H	COC(=O)[C]1CCC(Cl)CC1 + hydrogen atom ([H])	3.968
C-O	methyl radical ([CH3]) + [O]C(=O)C1CCC(Cl)CC1	3.780
C-Cl	COC(=O)C1CC[CH]CC1 + chlorine atom ([Cl])	3.737

## COC(=O)C1CCC(F)CC1

bond	radicals formed	enthalpy of homolysis (eV)
C-F	COC(=O)C1CC[CH]CC1 + fluorine atom ([F])	5.003
C-H	COC(=O)C1C[CH]C(F)CC1 + hydrogen atom ([H])	4.356
C-O	methoxy radical (C[O]) + O=[C]C1CCC(F)CC1	4.333
C-H	COC(=O)C1[CH]CC(F)CC1 + hydrogen atom ([H])	4.325
C-H	[CH2]OC(=O)C1CCC(F)CC1 + hydrogen atom ([H])	4.311
C-H	COC(=O)C1CC[C](F)CC1 + hydrogen atom ([H])	4.269
C-C	CO[C]=O + FC1CC[CH]CC1	4.021
C-H	COC(=O)[C]1CCC(F)CC1 + hydrogen atom ([H])	3.948
C-O	methyl radical ([CH3]) + [O]C(=O)C1CCC(F)CC1	3.768

## COC(=O)C1CCC(N(C)C)CC1

bond	radicals formed	enthalpy of homolysis (eV)
C-O	methoxy radical (C[O]) + CN(C)C1CCC([C]=O)CC1	4.332
C-H	COC(=O)C1[CH]CC(N(C)C)CC1 + hydrogen atom ([H])	4.315
C-H	[CH2]OC(=O)C1CCC(N(C)C)CC1 + hydrogen atom ([H])	4.306
C-H	COC(=O)C1C[CH]C(N(C)C)CC1 + hydrogen atom ([H])	4.287
C-C	CO[C]=O + CN(C)C1CC[CH]CC1	4.030
C-H	COC(=O)C1CC[C](N(C)C)CC1 + hydrogen atom ([H])	3.986
C-H	[CH2]N(C)C1CCC(C(=O)OC)CC1 + hydrogen atom ([H])	3.960
C-H	COC(=O)[C]1CCC(N(C)C)CC1 + hydrogen atom ([H])	3.928
C-O	methyl radical ([CH3]) + CN(C)C1CCC(C([O])=O)CC1	3.771
C-N	COC(=O)C1CC[CH]CC1 + C[N]C	3.364
C-N	C[N]C1CCC(C(=O)OC)CC1 + methyl radical ([CH3])	3.309

## COC(=O)C1CCC(NC(C)=O)CC1

bond	radicals formed	enthalpy of homolysis (eV)
N-H	COC(=O)C1CCC([N]C(C)=O)CC1 + hydrogen atom ([H])	4.652
C-O	methoxy radical (C[O]) + CC(=O)NC1CCC([C]=O)CC1	4.344
C-H	COC(=O)C1[CH]CC(NC(C)=O)CC1 + hydrogen atom ([H])	4.323
C-H	COC(=O)C1C[CH]C(NC(C)=O)CC1 + hydrogen atom ([H])	4.314
C-H	[CH2]C(=O)NC1CCC(C(=O)OC)CC1 + hydrogen atom ([H])	4.267
C-N	COC(=O)C1CCC([NH])CC1 + acetyl radical (C[C]=O)	4.199
C-N	COC(=O)C1CC[CH]CC1 + CC([NH])=O	4.192
C-H	COC(=O)C1CC[C](NC(C)=O)CC1 + hydrogen atom ([H])	4.132
C-C	CO[C]=O + CC(=O)NC1CC[CH]CC1	4.025
C-H	COC(=O)[C]1CCC(NC(C)=O)CC1 + hydrogen atom ([H])	3.956
C-C	COC(=O)C1CCC(N[C]=O)CC1 + methyl radical ([CH3])	3.818
C-O	methyl radical ([CH3]) + CC(=O)NC1CCC(C([O])=O)CC1	3.802

## COC(=O)C1CCC(c2ccccc2)CC1

bond	radicals formed	enthalpy of homolysis (eV)
C-H	COC(=O)C1CCC(c2cc[c]cc2)CC1 + hydrogen atom ([H])	4.896
C-H	COC(=O)C1CCC(c2c[c]ccc2)CC1 + hydrogen atom ([H])	4.872
C-H	COC(=O)C1CCC(c2[c]cccc2)CC1 + hydrogen atom ([H])	4.849
C-C	COC(=O)C1CC[CH]CC1 + phenyl radical ([c]1ccccc1)	4.428
C-O	methoxy radical (C[O]) + O=[C]C1CCC(c2ccccc2)CC1	4.339
C-H	COC(=O)C1[CH]CC(c2ccccc2)CC1 + hydrogen atom ([H])	4.323
C-H	[CH2]OC(=O)C1CCC(c2ccccc2)CC1 + hydrogen atom ([H])	4.303
C-H	COC(=O)C1C[CH]C(c2ccccc2)CC1 + hydrogen atom ([H])	4.295
C-C	CO[C]=O + [CH]1CCC(c2ccccc2)CC1	4.027
C-H	COC(=O)[C]1CCC(c2ccccc2)CC1 + hydrogen atom ([H])	3.951
C-H	COC(=O)C1CC[C](c2ccccc2)CC1 + hydrogen atom ([H])	3.850
C-O	methyl radical ([CH3]) + [O]C(=O)C1CCC(c2ccccc2)CC1	3.772

## COC1CCC(C=O)CC1

bond	radicals formed	enthalpy of homolysis (eV)
C-H	COC1[CH]CC(C=O)CC1 + hydrogen atom ([H])	4.317
C-H	COC1C[CH]C(C=O)CC1 + hydrogen atom ([H])	4.310
C-H	[CH2]OC1CCC(C=O)CC1 + hydrogen atom ([H])	4.146
C-H	CO[C]1CCC(C=O)CC1 + hydrogen atom ([H])	4.121
C-H	COC1CCC([C]=O)CC1 + hydrogen atom ([H])	3.860
C-O	methoxy radical (C[O]) + O=CC1CC[CH]CC1	3.753
C-H	COC1CC[C](C=O)CC1 + hydrogen atom ([H])	3.743
C-O	methyl radical ([CH3]) + [O]C1CCC(C=O)CC1	3.631
C-C	COC1CC[CH]CC1 + formyl radical ([CH]=O)	3.595

## COC1CCC(Cl)CC1

bond	radicals formed	enthalpy of homolysis (eV)
C-H	COC1[CH]CC(Cl)CC1 + hydrogen atom ([H])	4.335
C-H	COC1C[CH]C(Cl)CC1 + hydrogen atom ([H])	4.271
C-H	COC1CC[C](Cl)CC1 + hydrogen atom ([H])	4.195
C-H	CO[C]1CCC(Cl)CC1 + hydrogen atom ([H])	4.143
C-H	[CH2]OC1CCC(Cl)CC1 + hydrogen atom ([H])	4.128
C-O	methoxy radical (C[O]) + ClC1CC[CH]CC1	3.767
C-Cl	COC1CC[CH]CC1 + chlorine atom ([Cl])	3.754
C-O	methyl radical ([CH3]) + [O]C1CCC(Cl)CC1	3.637